# Conformers, calculated (isolated molecules, atoms numbered as in the SMILES, hydrogens last, machine-learned potential, ±0.1 kcal/mol)

## CC(C)/C=C\C(=O)OCCCl

| conformer | shape | ΔE (kcal/mol) |
| --- | --- | --- |
| 1 | C1-C2-C4-C5 -108°; C4-C5-C6-O7 11°; C5-C6-O8-C9 -179°; C6-O8-C9-C10 -81°; O8-C9-C10-Cl11 -175° | 0.00 |
| 2 | C1-C2-C4-C5 -131°; C4-C5-C6-O7 -6°; C5-C6-O8-C9 -179°; C6-O8-C9-C10 -82°; O8-C9-C10-Cl11 -175° | 0.01 |
| 3 | C1-C2-C4-C5 -130°; C4-C5-C6-O7 -10°; C5-C6-O8-C9 179°; C6-O8-C9-C10 -79°; O8-C9-C10-Cl11 -64° | 0.15 |
| 4 | C1-C2-C4-C5 -147°; C4-C5-C6-O7 -7°; C5-C6-O8-C9 180°; C6-O8-C9-C10 -177°; O8-C9-C10-Cl11 180° | 0.44 |
| 5 | C1-C2-C4-C5 -129°; C4-C5-C6-O7 -5°; C5-C6-O8-C9 -180°; C6-O8-C9-C10 179°; O8-C9-C10-Cl11 -68° | 0.52 |

## CC(C)/C=C/C(=O)OCCl

| conformer | shape | ΔE (kcal/mol) |
| --- | --- | --- |
| 1 | C1-C2-C4-C5 -119°; C4-C5-C6-O7 0°; C5-C6-O8-C9 178°; C6-O8-C9-Cl10 -86° | 0.00 |
| 2 | C1-C2-C4-C5 119°; C4-C5-C6-O7 0°; C5-C6-O8-C9 -180°; C6-O8-C9-Cl10 180° | 1.59 |